# Calculated bonds broken and formed (isolated molecules, 298.15 K, bond dissociation enthalpies in kJ/mol, from a machine-learned potential, ±2 kJ/mol)

CC(CO)c1cccs1 + O -> Oc1cccs1 + CCCO
Broken: C-C in CC(CO)c1cccs1 451.0, O-H in O 496.4
Formed: C-O in Oc1cccs1 462.6, C-H in CCCO 414.1
ΔH = 947.4 - 876.7 = 70.7 kJ/mol

C=COC(C#CC)C=C + [H][H] -> C=C + C=COCC#CC
Broken: C-C in C=COC(C#CC)C=C 366.1, H-H in [H][H] 435.4
Formed: C-H in C=C 462.1, C-H in C=COCC#CC 363.9
ΔH = 801.5 - 826.0 = -24.5 kJ/mol